Computed reaction enthalpies from bond strengths (gas phase, 298.15 K, bond dissociation enthalpies in kcal/mol, ±0.6 kcal/mol)

COCC(O)S + hydrogen sulfide, S → OC(S)CS + methanol, CO: ΔH -3.8 kcal/mol
  broken: C-O in COCC(O)S 85.4, S-H in hydrogen sulfide, S 90.9
  formed: C-S in OC(S)CS 75.4, O-H in methanol, CO 104.7

CS(=O)(=O)C1OC1c1ccco1 + methane, C → 2-methylfuran, Cc1ccco1 + methylsulfonyloxirane, CS(=O)(=O)C1CO1: ΔH 5.1 kcal/mol
  broken: C-C in CS(=O)(=O)C1OC1c1ccco1 118.8, C-H in methane, C 104.7
  formed: C-C in 2-methylfuran, Cc1ccco1 112.9, C-H in methylsulfonyloxirane, CS(=O)(=O)C1CO1 105.5

C=CC(OC=C[Si](C)(C)C)C1CC1 + hydrogen chloride, Cl → chlorocyclopropane, ClC1CC1 + C=CCOC=C[Si](C)(C)C: ΔH 11.1 kcal/mol
  broken: C-C in C=CC(OC=C[Si](C)(C)C)C1CC1 82.5, Cl-H in hydrogen chloride, Cl 103.0
  formed: C-Cl in chlorocyclopropane, ClC1CC1 91.7, C-H in C=CCOC=C[Si](C)(C)C 82.7